## Conformers (calculated, gas phase, atoms numbered as in the SMILES, hydrogens last, ±0.4 kJ/mol)

### CNC(=O)[C@H]1C[C@H](/C=N/O)C[C@H]2CC[C@H](CN)[C@H]2C1

conformer: shape | relative energy (kJ/mol)
1: C1-N2-C3-O4 0°; N2-C3-C5-C6 91°; C6-C7-C8-N9 113°; C8-N9-O10-H29 -179°; C14-C15-C16-N17 -58° | 0.0
2: C1-N2-C3-O4 -3°; N2-C3-C5-C6 -172°; C6-C7-C8-N9 -122°; C8-N9-O10-H29 179°; C14-C15-C16-N17 66° | 1.0
3: C1-N2-C3-O4 0°; N2-C3-C5-C6 91°; C6-C7-C8-N9 111°; C8-N9-O10-H29 -179°; C14-C15-C16-N17 -58° | 2.6
4: C1-N2-C3-O4 -2°; N2-C3-C5-C6 100°; C6-C7-C8-N9 -121°; C8-N9-O10-H29 179°; C14-C15-C16-N17 -60° | 3.7
5: C1-N2-C3-O4 1°; N2-C3-C5-C6 133°; C6-C7-C8-N9 115°; C8-N9-O10-H29 179°; C14-C15-C16-N17 173° | 9.7

### CNC(=O)[C@H]1C[C@H](/C=N/O)C[C@@H]2CC[C@@H](CN)[C@H]2C1

1: C1-N2-C3-O4 5°; N2-C3-C5-C6 69°; C6-C7-C8-N9 -5°; C8-N9-O10-H29 -179°; C14-C15-C16-N17 -64°; hydrogen bond N2-H···N9 2.22 Å | 0.0
2: C1-N2-C3-O4 -3°; N2-C3-C5-C6 124°; C6-C7-C8-N9 114°; C8-N9-O10-H29 179°; C14-C15-C16-N17 -67° | 14.9
3: C1-N2-C3-O4 2°; N2-C3-C5-C6 -98°; C6-C7-C8-N9 126°; C8-N9-O10-H29 179°; C14-C15-C16-N17 -61° | 16.4
4: C1-N2-C3-O4 0°; N2-C3-C5-C6 -38°; C6-C7-C8-N9 -121°; C8-N9-O10-H29 -179°; C14-C15-C16-N17 -64° | 17.8
5: C1-N2-C3-O4 1°; N2-C3-C5-C6 -94°; C6-C7-C8-N9 112°; C8-N9-O10-H29 180°; C14-C15-C16-N17 -64° | 18.1

### CNC(=O)[C@H]1C[C@H](/C=N\O)C[C@@H]2CC[C@@H](CN)[C@@H]2C1

1: C1-N2-C3-O4 2°; N2-C3-C5-C6 85°; C6-C7-C8-N9 77°; C8-N9-O10-H29 176°; C14-C15-C16-N17 69° | 0.0
2: C1-N2-C3-O4 0°; N2-C3-C5-C6 81°; C6-C7-C8-N9 77°; C8-N9-O10-H29 176°; C14-C15-C16-N17 70° | 0.4
3: C1-N2-C3-O4 6°; N2-C3-C5-C6 170°; C6-C7-C8-N9 -73°; C8-N9-O10-H29 180°; C14-C15-C16-N17 -179° | 1.0
4: C1-N2-C3-O4 3°; N2-C3-C5-C6 94°; C6-C7-C8-N9 78°; C8-N9-O10-H29 177°; C14-C15-C16-N17 -66° | 3.8
5: C1-N2-C3-O4 -9°; N2-C3-C5-C6 146°; C6-C7-C8-N9 155°; C8-N9-O10-H29 -178°; C14-C15-C16-N17 -173° | 7.9